**Computed bond dissociation enthalpies (gas phase, 298.15 K, machine-learned potential, ±2 kJ/mol)**

COC(=O)C1CSCS1:

bond	radicals formed	bond dissociation enthalpy (kJ/mol)
C-O	C[O] (methoxy radical) + O=[C]C1CSCS1	418
C-H	[CH2]OC(=O)C1CSCS1 + [H] (hydrogen atom)	417
C-H	COC(=O)C1[CH]SCS1 + [H] (hydrogen atom)	380
C-H	COC(=O)C1CS[CH]S1 + [H] (hydrogen atom)	366
C-O	[CH3] (methyl radical) + [O]C(=O)C1CSCS1	350
C-C	CO[C]=O + [CH]1CSCS1	347
C-H	COC(=O)[C]1CSCS1 + [H] (hydrogen atom)	345

CP(C)C1CSCS1:

bond	radicals formed	bond dissociation enthalpy (kJ/mol)
C-H	[CH2]P(C)C1CSCS1 + [H] (hydrogen atom)	410
C-H	CP(C)C1[CH]SCS1 + [H] (hydrogen atom)	374
C-H	CP(C)[C]1CSCS1 + [H] (hydrogen atom)	366
C-H	CP(C)C1CS[CH]S1 + [H] (hydrogen atom)	363
C-P	[CH3] (methyl radical) + C[P]C1CSCS1	311
C-P	C[P]C + [CH]1CSCS1	271